**Calculated reaction thermochemistry (gas phase, 298.15 K, machine-learned potential, ±0.6 kcal/mol)**

reaction: type; reaction enthalpy (kcal/mol)
CC(C)CC1CCCC1 = CC(C)C1C2CCCC21 + hydrogen ([H][H]): reverse of the opening of the three-membered ring with hydrogen; 31.2
isopropylcyclohexane (CC(C)C1CCCCC1) = CC(C)C1C2CCCC21 + hydrogen ([H][H]): reverse of the opening of the three-membered ring with hydrogen; 35.8
CC(C)C1C2CCCC21Cl + hydrogen chloride (Cl) = CC(C)C1C2CCCC21 + chlorine (ClCl): reverse of the chlorination of a saturated carbon; 30.5
CC1C2CCCC12 + propane (CCC) = CC(C)C1C2CCCC21 + methane (C): reverse of the exchange of groups with methane; -5.1
methylcyclohexane (CC1CCCCC1) = CC1C2CCCC12 + hydrogen ([H][H]): reverse of the opening of the three-membered ring with hydrogen; 38.6
CC1C2CC(Cl)CC12 + hydrogen chloride (Cl) = CC1C2CCCC12 + chlorine (ClCl): reverse of the chlorination of a saturated carbon; 30.7
ClCC1C2CCCC12 + hydrogen chloride (Cl) = CC1C2CCCC12 + chlorine (ClCl): reverse of the chlorination of a saturated carbon; 29.2
ethylcyclopentane (CCC1CCCC1) = CC1C2CCCC12 + hydrogen ([H][H]): reverse of the opening of the three-membered ring with hydrogen; 32.0